# Bond dissociation enthalpies, computed (gas phase, 298.15 K, from a machine-learned potential, ±0.5 kcal/mol)

## CCC(=O)NCF

bond	radicals formed	bond dissociation enthalpy (kcal/mol)
C-C	methyl radical ([CH3]) + [CH2]C(=O)NCF	85.6
C-C	ethyl radical ([CH2]C) + O=[C]NCF	87.3
C-N	CC[C]=O + [NH]CF	94.4
C-N	CCC([NH])=O + [CH2]F	99.7
C-F	[CH2]NC(=O)CC + fluorine atom ([F])	108.7
C-H	[CH2]CC(=O)NCF + hydrogen atom ([H])	100.9
C-H	C[CH]C(=O)NCF + hydrogen atom ([H])	92.5
N-H	CCC(=O)[N]CF + hydrogen atom ([H])	108.4
C-H	CCC(=O)N[CH]F + hydrogen atom ([H])	98.1

## NCc1ccc2nc(Cc3ccccc3)[nH]c2c1

bond	radicals formed	bond dissociation enthalpy (kcal/mol)
C-N	amino radical ([NH2]) + [CH2]c1ccc2nc(Cc3ccccc3)[nH]c2c1	72.7
C-C	[CH2]N + [c]1ccc2nc(Cc3ccccc3)[nH]c2c1	95.5
C-C	NCc1ccc2n[c][nH]c2c1 + benzyl radical ([CH2]c1ccccc1)	97.5
C-C	[CH2]c1nc2ccc(CN)cc2[nH]1 + phenyl radical ([c]1ccccc1)	91.9
N-H	[NH]Cc1ccc2nc(Cc3ccccc3)[nH]c2c1 + hydrogen atom ([H])	100.2
C-H	N[CH]c1ccc2nc(Cc3ccccc3)[nH]c2c1 + hydrogen atom ([H])	80.4
C-H	NCc1[c]cc2nc(Cc3ccccc3)[nH]c2c1 + hydrogen atom ([H])	112.7
C-H	NCc1c[c]c2nc(Cc3ccccc3)[nH]c2c1 + hydrogen atom ([H])	114.2
C-H	NCc1ccc2nc([CH]c3ccccc3)[nH]c2c1 + hydrogen atom ([H])	82.6
C-H	NCc1ccc2nc(Cc3[c]cccc3)[nH]c2c1 + hydrogen atom ([H])	112.6
C-H	NCc1ccc2nc(Cc3c[c]ccc3)[nH]c2c1 + hydrogen atom ([H])	112.7
C-H	NCc1ccc2nc(Cc3cc[c]cc3)[nH]c2c1 + hydrogen atom ([H])	113.0
N-H	NCc1ccc2c(c1)[N]C(Cc1ccccc1)=N2 + hydrogen atom ([H])	98.5
C-H	NCc1[c]c2[nH]c(Cc3ccccc3)nc2cc1 + hydrogen atom ([H])	113.3